**Calculated acidities (isolated molecules, 298.15 K, ±2 kJ/mol)**

O=S(=O)(NCC1CC1)c1cccc(S)c1:

ion formed,atom,deprotonation enthalpy (kJ/mol)
O=S(=O)(NCC1CC1)c1cccc([S-])c1,S,1370.1
O=S(=O)([N-]CC1CC1)c1cccc(S)c1,N,1426.4

CC(CO)CS:

ion formed,atom,deprotonation enthalpy (kJ/mol)
CC(CO)C[S-],S,1438.5

C#CCC(=O)CC(C)(C)C:

ion formed,atom,deprotonation enthalpy (kJ/mol)
C#C[CH-]C(=O)CC(C)(C)C,C,1449.3
C#CCC(=O)[CH-]C(C)(C)C,C,1497.8
[C-]#CCC(=O)CC(C)(C)C,C,1551.9